## Effects of one substituent, calculated (isolated molecules, 298.15 K, machine-learned potential, ±2 kJ/mol)

### Bond dissociation enthalpy

substituent        molecule             product                      bond dissociation enthalpy (kJ/mol)
mercapto           OB(O)CPS             OB(O)C[P]S + [H]             317
dimethylphosphino  CP(C)PCB(O)O         CP(C)[P]CB(O)O + [H]         318
4-methoxyphenyl    COc1ccc(PCB(O)O)cc1  COc1ccc([P]CB(O)O)cc1 + [H]  320
acetoxy            CC(=O)OPCB(O)O       CC(=O)O[P]CB(O)O + [H]       323
hydroxymethyl      OCPCB(O)O            OC[P]CB(O)O + [H]            333
cyanomethyl        N#CCPCB(O)O          N#CC[P]CB(O)O + [H]          335
H                  OB(O)CP              OB(O)C[PH] + [H]             338

substituent    molecule                        product                                  bond dissociation enthalpy (kJ/mol)
methoxy        C=C(C)CC(=O)CC(O)OC             C=C(C)[CH]C(=O)CC(O)OC + [H]             344
H              C=C(C)CC(=O)CCO                 C=C(C)[CH]C(=O)CCO + [H]                 346
hydroxymethyl  C=C(C)CC(=O)CC(O)CO             C=C(C)[CH]C(=O)CC(O)CO + [H]             348
phenyl         C=C(C)CC(=O)CC(O)c1ccccc1       C=C(C)[CH]C(=O)CC(O)c1ccccc1 + [H]       349
4-cyanophenyl  C=C(C)CC(=O)CC(O)c1ccc(C#N)cc1  C=C(C)[CH]C(=O)CC(O)c1ccc(C#N)cc1 + [H]  354
cyclopropyl    C=C(C)CC(=O)CC(O)C1CC1          C=C(C)[CH]C(=O)CC(O)C1CC1 + [H]          358

### Loss of water

substituent     molecule                          product                             reaction enthalpy (kJ/mol)
amino           CS(=O)(=O)C(O)(C#N)CN             CS(=O)(=O)C(C#N)=CN + O             -4
methoxy         COCC(O)(C#N)S(C)(=O)=O            COC=C(C#N)S(C)(=O)=O + O            13
isopropenyl     C=C(C)CC(O)(C#N)S(C)(=O)=O        C=C(C)C=C(C#N)S(C)(=O)=O + O        20
4-chlorophenyl  CS(=O)(=O)C(O)(C#N)Cc1ccc(Cl)cc1  CS(=O)(=O)C(C#N)=Cc1ccc(Cl)cc1 + O  29
ethyl           CCCC(O)(C#N)S(C)(=O)=O            CCC=C(C#N)S(C)(=O)=O + O            33
H               CC(O)(C#N)S(C)(=O)=O              C=C(C#N)S(C)(=O)=O + O              54
2-oxopropyl     CC(=O)CCC(O)(C#N)S(C)(=O)=O       CC(=O)CC=C(C#N)S(C)(=O)=O + O       55
nitro           CS(=O)(=O)C(O)(C#N)C[N+](=O)[O-]  CS(=O)(=O)C(C#N)=C[N+](=O)[O-] + O  66
methylsulfonyl  CS(=O)(=O)CC(O)(C#N)S(C)(=O)=O    CS(=O)(=O)C=C(C#N)S(C)(=O)=O + O    78